**Computed geometry (gas phase, Å, at the energy minimum)**

OCC[C@@H]1CC[C@@H]2O[C@@H](Br)[C@@H](F)[C@@H]2C1, C10H16BrFO2

30
C10H16BrFO2
H 1.25 -0.42 -1.35
H -0.76 -0.66 0.92
H 1.63 2.68 0.76
C -2.14 1.68 1.42
H -3.06 0.23 0.06
F -3.11 2.04 -0.78
C 0.98 -3.11 -0.66
H 0.93 -3.62 -2.55
C -2.45 1.12 0.01
H 1.43 0.37 1.59
C 1.67 0.52 0.54
O -0.79 2.00 1.46
C -0.30 2.04 0.10
H 1.56 2.12 -0.90
H -0.10 -3.21 -0.49
C -0.51 -0.47 -0.13
H -1.07 0.98 -1.64
Br -3.26 3.22 1.86
H 1.32 -2.11 1.18
H -1.02 -1.24 -0.72
C 1.21 1.91 0.11
C -1.05 0.89 -0.55
H -0.60 2.99 -0.35
O 1.23 -2.86 -2.04
H 2.75 0.45 0.44
C 1.00 -0.57 -0.29
H 2.62 -1.94 0.01
C 1.54 -1.94 0.12
H 1.46 -4.03 -0.34
H -2.36 0.97 2.21

Rotational constants (GHz): 1.255, 0.223, 0.209

OCC[C@@H]1CC[C@@H]2O[C@@H](Br)[C@H](F)[C@@H]2C1, C10H16BrFO2

30
C10H16BrFO2
O 1.37 0.58 2.16
H -3.08 -0.93 -0.61
C 1.46 0.02 -0.08
H 1.87 -0.68 -0.81
C 1.45 -0.59 1.32
H 0.28 -1.72 2.70
H -2.11 -0.70 -3.96
H -2.68 0.73 -0.22
Br 4.05 1.28 2.52
C -0.99 -0.59 -0.33
H 0.51 -2.46 1.12
C -2.36 -0.13 -0.81
H -1.80 1.08 -2.50
C -2.44 0.22 -2.28
H -0.70 -1.47 -0.92
H 1.98 2.50 1.88
F 2.04 2.33 -0.58
H 2.40 -1.08 1.53
H 0.13 0.81 -1.56
H 3.44 0.98 -0.14
H -1.32 -0.10 1.73
H -0.22 1.37 0.06
C 0.30 -1.52 1.62
H -1.82 -1.73 1.30
C 0.07 0.49 -0.52
H -3.46 0.50 -2.53
C 2.27 1.48 1.65
O -2.02 -0.91 -3.03
C -1.04 -0.98 1.14
C 2.41 1.20 0.14

Rotational constants (GHz): 1.253, 0.229, 0.206

OCC[C@@H]1CC[C@@H]2O[C@H](Br)[C@H](F)[C@@H]2C1, C10H16BrFO2

30
C10H16BrFO2
Br 1.87 -1.71 2.67
O 2.39 -1.39 -0.04
O -3.09 2.01 -0.26
C -0.05 0.46 0.54
H 1.27 -1.93 -2.27
C -2.42 -0.26 0.04
C -0.49 -1.27 -1.18
H 0.70 -0.33 -2.70
H 1.36 1.67 -0.56
F 2.06 1.26 2.23
H -3.52 2.76 0.14
H 3.82 -1.01 1.37
H 2.71 -0.01 -1.53
C 1.35 0.72 -0.02
C -3.07 0.95 0.69
H -0.39 1.38 1.02
H 3.33 1.20 0.70
H -0.01 -0.30 1.32
H -2.37 -1.06 0.77
H -0.36 -2.04 -0.41
H -4.08 0.69 1.00
C 1.86 -0.38 -0.94
C 2.43 0.68 1.04
H -1.20 -1.66 -1.91
C -1.03 -0.00 -0.53
C 2.77 -0.82 1.16
H -3.07 -0.60 -0.77
C 0.85 -1.01 -1.86
H -2.51 1.24 1.58
H -1.11 0.77 -1.30

Rotational constants (GHz): 0.748, 0.321, 0.294

CP(C)[C@@H]1CSCC[C@@H](O)[C@@H]1N, C8H18NOPS

30
C8H18NOPS
C -0.41 1.55 1.33
H 2.19 -2.09 -3.13
H -1.91 0.32 -1.40
C -1.41 1.02 2.36
H -1.07 -1.86 0.14
H 1.85 0.50 -3.70
H 0.87 1.62 -2.77
H -2.39 1.53 -0.42
H 2.66 -1.66 -1.48
H 1.09 0.66 2.16
H -0.65 2.61 1.20
C 1.83 -1.96 -2.11
P 0.49 -0.71 -2.12
H 1.46 -2.93 -1.78
H -2.28 -0.87 1.77
C 0.40 -0.32 -0.29
H -1.93 -0.75 3.49
C -1.56 -0.49 2.49
C -0.07 -1.57 0.45
H 0.60 -2.41 0.22
S -0.05 -1.47 2.26
H -0.01 1.70 -0.72
H -1.10 1.44 3.31
N -1.86 0.67 -0.44
H 1.41 -0.08 0.03
C 1.48 0.73 -2.70
O 0.92 1.55 1.84
C -0.46 0.93 -0.08
H 2.33 0.92 -2.04
H -2.40 1.43 2.13

Rotational constants (GHz): 1.110, 0.512, 0.441